**Reaction enthalpies from bond strengths (computed, isolated molecules, 298.15 K, bond dissociation enthalpies in kJ/mol, machine-learned potential, ±2 kJ/mol)**

C#Cc1nc(C(C)=O)cs1 + ClCl -> C#Cc1nc(C(C)=O)c(Cl)s1 + Cl: ΔH -91 kJ/mol
  broken: C-H in C#Cc1nc(C(C)=O)cs1 502, Cl-Cl in ClCl 242
  formed: C-Cl in C#Cc1nc(C(C)=O)c(Cl)s1 404, H-Cl in Cl 431